Geometry and vibrations (computed, gas phase, Å, at the energy minimum):

C#Cc1ccc(NC(=O)c2nncs2)cc1, C11H7N3OS:

Vibrational wavenumbers, cm⁻¹: 32, 38, 69, 73, 118, 135, 197, 204, 238, 276, 336, 412, 450, 460, 482, 502, 522, 544, 620, 628, 648, 663, 665, 672, 718, 732, 759, 792, 836, 838, 841, 865, 894, 924, 966, 994, 1037, 1064, 1119, 1138, 1198, 1227, 1254, 1270, 1308, 1322, 1349, 1427, 1439, 1480, 1546, 1578, 1636, 1660, 1748, 2166, 3177, 3203, 3209, 3247, 3254, 3463, 3564
Zero-point energy: 100.4 kcal/mol
Entropy at 298.15 K (vibrations below 60 cm^-1 counted as 60): 490.0 J/(mol K)
Rotational constants (GHz): 2.111, 0.182, 0.167

23
C#Cc1ccc(NC(=O)c2nncs2)cc1
C -2.84 2.02 -4.44
C 0.02 0.53 1.61
S -1.77 0.67 -4.48
C 1.69 -1.66 1.30
C 2.88 -2.02 4.63
N -2.98 2.59 -3.28
H -0.63 1.39 1.73
H 2.33 -2.51 1.18
C -1.54 0.96 -2.80
C 0.72 0.04 2.70
O -0.03 -0.82 -2.51
H 1.10 -1.63 -0.77
H -3.36 2.37 -5.32
C 0.15 -0.06 0.36
C -0.63 0.11 -1.99
H 3.41 -2.40 5.47
N -2.22 1.97 -2.33
C 2.28 -1.59 3.68
C 1.56 -1.07 2.56
H -1.17 1.29 -0.48
N -0.58 0.50 -0.69
C 0.99 -1.17 0.20
H 0.61 0.50 3.67

C#Cc1ccc(NC(=O)n2nc(O[Si](C)(C)C)c(C(C)C)n2)nc1, C16H21N5O2Si:

Vibrational wavenumbers, cm⁻¹: 16, 24, 33, 36, 40, 45, 70, 72, 92, 109, 127, 135, 141, 154, 156, 161, 178, 192, 193, 224, 231, 234, 252, 256, 270, 296, 315, 332, 357, 383, 413, 454, 465, 490, 510, 524, 551, 552, 620, 630, 638, 652, 666, 669, 681, 684, 702, 704, 717, 748, 762, 767, 771, 778, 784, 850, 870, 871, 876, 879, 889, 900, 936, 941, 958, 981, 990, 1002, 1042, 1114, 1142, 1153, 1170, 1189, 1229, 1249, 1255, 1290, 1292, 1293, 1299, 1303, 1329, 1341, 1346, 1392, 1404, 1413, 1423, 1431, 1452, 1461, 1462, 1465, 1469, 1480, 1495, 1497, 1507, 1508, 1515, 1559, 1574, 1594, 1615, 1648, 1812, 2168, 3031, 3032, 3033, 3033, 3037, 3044, 3111, 3112, 3114, 3117, 3122, 3122, 3123, 3126, 3129, 3131, 3187, 3205, 3256, 3462, 3574
Zero-point energy: 222.3 kcal/mol
Entropy at 298.15 K (vibrations below 60 cm^-1 counted as 60): 730.1 J/(mol K)
Rotational constants (GHz): 0.463, 0.087, 0.076

45
C#Cc1ccc(NC(=O)n2nc(O[Si](C)(C)C)c(C(C)C)n2)nc1
H 2.04 -0.37 -3.41
C 1.55 -4.31 6.47
C 1.96 -2.55 3.21
C 2.27 -3.28 4.34
H -3.97 -0.46 -0.24
N 0.20 -1.34 1.99
C 1.78 -4.96 7.46
H -2.71 3.07 0.15
C -1.57 0.75 -0.82
H -3.22 1.05 -2.07
O -0.40 1.58 -2.81
C -3.96 0.62 -0.11
C -2.95 2.80 -0.87
H -0.14 3.72 -4.85
Si 0.99 1.83 -3.74
H 2.51 0.33 -4.96
C 1.28 -3.56 5.29
H -3.94 3.21 -1.11
C -2.95 1.28 -1.04
C 0.33 2.79 -5.18
H 2.53 2.25 -1.87
H 1.79 3.76 -2.43
C -0.43 0.93 -1.65
H 3.10 3.02 -3.35
H 0.92 -0.41 -4.77
H -0.78 -1.09 2.01
H -2.22 3.27 -1.54
C 0.93 -0.92 0.93
H 1.14 3.05 -5.87
C 0.00 -3.05 5.04
C 1.68 0.19 -4.27
H -3.71 0.83 0.94
H -4.95 1.01 -0.31
H 1.98 -5.52 8.34
N 0.62 0.34 -1.11
H 2.70 -2.32 2.46
N -1.19 0.05 0.23
H 3.27 -3.65 4.49
N -0.31 -2.34 3.96
C 0.65 -2.10 3.07
H -0.41 2.22 -5.73
O 2.09 -1.11 0.71
N 0.12 -0.18 0.02
C 2.21 2.81 -2.75
H -0.80 -3.24 5.75